Conformers, computed (isolated molecules, atoms numbered as in the SMILES, hydrogens last, machine-learned potential, ±0.4 kJ/mol)

CN[C@@H]1C[C@@H]([N+](=O)[O-])[C@@H]1Oc1nnco1

{"conformer": "1", "shape": "C1-N2-C3-C4 -82°; C4-C5-N6-O7 64°; C5-C9-O10-C11 -174°; C9-O10-C11-N12 8°", "energy_above_the_lowest_kj_per_mol": 0.00}
{"conformer": "2", "shape": "C1-N2-C3-C4 179°; C4-C5-N6-O7 70°; C5-C9-O10-C11 79°; C9-O10-C11-N12 -3°", "energy_above_the_lowest_kj_per_mol": 7.12}
{"conformer": "3", "shape": "C1-N2-C3-C4 51°; C4-C5-N6-O7 56°; C5-C9-O10-C11 -171°; C9-O10-C11-N12 4°", "energy_above_the_lowest_kj_per_mol": 8.39}
{"conformer": "4", "shape": "C1-N2-C3-C4 35°; C4-C5-N6-O7 55°; C5-C9-O10-C11 -175°; C9-O10-C11-N12 -9°", "energy_above_the_lowest_kj_per_mol": 12.05}

CN[C@@H]1C[C@@H]([N+](=O)[O-])[C@H]1Oc1nnco1

{"conformer": "1", "shape": "C1-N2-C3-C4 -77°; C4-C5-N6-O7 -158°; C5-C9-O10-C11 171°; C9-O10-C11-N12 -1°", "energy_above_the_lowest_kj_per_mol": 0.00}
{"conformer": "2", "shape": "C1-N2-C3-C4 178°; C4-C5-N6-O7 -175°; C5-C9-O10-C11 -80°; C9-O10-C11-N12 -5°", "energy_above_the_lowest_kj_per_mol": 3.92}
{"conformer": "3", "shape": "C1-N2-C3-C4 -74°; C4-C5-N6-O7 7°; C5-C9-O10-C11 -80°; C9-O10-C11-N12 -5°", "energy_above_the_lowest_kj_per_mol": 4.74}
{"conformer": "4", "shape": "C1-N2-C3-C4 -179°; C4-C5-N6-O7 -9°; C5-C9-O10-C11 177°; C9-O10-C11-N12 0°", "energy_above_the_lowest_kj_per_mol": 6.55}

CN[C@@H]1C[C@H]([N+](=O)[O-])[C@H]1Oc1nnco1

{"conformer": "1", "shape": "C1-N2-C3-C4 -77°; C4-C5-N6-O7 113°; C5-C9-O10-C11 171°; C9-O10-C11-N12 -7°; hydrogen bond N2-H···N12 2.27 Å", "energy_above_the_lowest_kj_per_mol": 0.00}
{"conformer": "2", "shape": "C1-N2-C3-C4 -77°; C4-C5-N6-O7 52°; C5-C9-O10-C11 173°; C9-O10-C11-N12 -6°; hydrogen bond N2-H···N12 2.29 Å", "energy_above_the_lowest_kj_per_mol": 0.41}
{"conformer": "3", "shape": "C1-N2-C3-C4 64°; C4-C5-N6-O7 120°; C5-C9-O10-C11 173°; C9-O10-C11-N12 -6°", "energy_above_the_lowest_kj_per_mol": 3.07}
{"conformer": "4", "shape": "C1-N2-C3-C4 175°; C4-C5-N6-O7 130°; C5-C9-O10-C11 56°; C9-O10-C11-N12 -2°", "energy_above_the_lowest_kj_per_mol": 5.82}

CN[C@@H]1C[C@@H]([Si](C)(C)CSC)[C@@H]2NS[C@@H](Cl)[C@]2(C#N)C1

{"conformer": "1", "shape": "C1-N2-C3-C4 -66°; C4-C5-Si6-C7 83°; C5-Si6-C9-S10 -61°; Si6-C9-S10-C11 -179°; N2 on C3 axial; Si6 on C5 equatorial; N13 on C12 equatorial; C15 on C17 axial; C18 on C17 equatorial", "energy_above_the_lowest_kj_per_mol": 0.00}
{"conformer": "2", "shape": "C1-N2-C3-C4 -65°; C4-C5-Si6-C7 174°; C5-Si6-C9-S10 62°; Si6-C9-S10-C11 180°; N2 on C3 axial; Si6 on C5 equatorial; N13 on C12 equatorial; C15 on C17 axial; C18 on C17 equatorial", "energy_above_the_lowest_kj_per_mol": 6.59}
{"conformer": "3", "shape": "C1-N2-C3-C4 -65°; C4-C5-Si6-C7 83°; C5-Si6-C9-S10 -175°; Si6-C9-S10-C11 -177°; N2 on C3 axial; Si6 on C5 equatorial; N13 on C12 equatorial; C15 on C17 axial; C18 on C17 equatorial", "energy_above_the_lowest_kj_per_mol": 7.59}
{"conformer": "4", "shape": "C1-N2-C3-C4 -66°; C4-C5-Si6-C7 -39°; C5-Si6-C9-S10 169°; Si6-C9-S10-C11 -92°; N2 on C3 axial; Si6 on C5 equatorial; N13 on C12 equatorial; C15 on C17 axial; C18 on C17 equatorial", "energy_above_the_lowest_kj_per_mol": 10.18}
{"conformer": "5", "shape": "C1-N2-C3-C4 -65°; C4-C5-Si6-C7 -152°; C5-Si6-C9-S10 179°; Si6-C9-S10-C11 -90°; N2 on C3 axial; Si6 on C5 equatorial; N13 on C12 equatorial; C15 on C17 axial; C18 on C17 equatorial", "energy_above_the_lowest_kj_per_mol": 11.36}

CN[C@@H]1C[C@@H]([Si](C)(C)CSC)[C@H]2NS[C@@H](Cl)[C@]2(C#N)C1

{"conformer": "1", "shape": "C1-N2-C3-C4 52°; C4-C5-Si6-C7 162°; C5-Si6-C9-S10 -68°; Si6-C9-S10-C11 180°; N2 on C3 equatorial; Si6 on C5 axial; N13 on C12 equatorial; C15 on C17 equatorial; C18 on C17 axial", "energy_above_the_lowest_kj_per_mol": 0.00}
{"conformer": "2", "shape": "C1-N2-C3-C4 -174°; C4-C5-Si6-C7 28°; C5-Si6-C9-S10 58°; Si6-C9-S10-C11 180°; N2 on C3 equatorial; Si6 on C5 axial; N13 on C12 equatorial; C15 on C17 equatorial; C18 on C17 axial", "energy_above_the_lowest_kj_per_mol": 0.43}
{"conformer": "3", "shape": "C1-N2-C3-C4 -172°; C4-C5-Si6-C7 47°; C5-Si6-C9-S10 -87°; Si6-C9-S10-C11 171°; N2 on C3 equatorial; Si6 on C5 axial; N13 on C12 equatorial; C15 on C17 equatorial; C18 on C17 axial", "energy_above_the_lowest_kj_per_mol": 1.24}
{"conformer": "4", "shape": "C1-N2-C3-C4 -74°; C4-C5-Si6-C7 160°; C5-Si6-C9-S10 -179°; Si6-C9-S10-C11 94°; N2 on C3 equatorial; Si6 on C5 axial; N13 on C12 equatorial; C15 on C17 equatorial; C18 on C17 axial", "energy_above_the_lowest_kj_per_mol": 4.72}
{"conformer": "5", "shape": "C1-N2-C3-C4 -73°; C4-C5-Si6-C7 -82°; C5-Si6-C9-S10 -71°; Si6-C9-S10-C11 -92°; N2 on C3 equatorial; Si6 on C5 axial; N13 on C12 equatorial; C15 on C17 equatorial; C18 on C17 axial", "energy_above_the_lowest_kj_per_mol": 4.83}

CN[C@@H]1C[C@H]([Si](C)(C)CSC)[C@@H]2NS[C@@H](Cl)[C@@]2(C#N)C1

{"conformer": "1", "shape": "C1-N2-C3-C4 -68°; C4-C5-Si6-C7 165°; C5-Si6-C9-S10 -90°; Si6-C9-S10-C11 166°", "energy_above_the_lowest_kj_per_mol": 0.00}
{"conformer": "2", "shape": "C1-N2-C3-C4 -61°; C4-C5-Si6-C7 54°; C5-Si6-C9-S10 -51°; Si6-C9-S10-C11 177°", "energy_above_the_lowest_kj_per_mol": 8.61}
{"conformer": "3", "shape": "C1-N2-C3-C4 -171°; C4-C5-Si6-C7 169°; C5-Si6-C9-S10 78°; Si6-C9-S10-C11 -168°", "energy_above_the_lowest_kj_per_mol": 10.01}
{"conformer": "4", "shape": "C1-N2-C3-C4 -171°; C4-C5-Si6-C7 47°; C5-Si6-C9-S10 -174°; Si6-C9-S10-C11 -177°", "energy_above_the_lowest_kj_per_mol": 11.82}
{"conformer": "5", "shape": "C1-N2-C3-C4 -171°; C4-C5-Si6-C7 47°; C5-Si6-C9-S10 -178°; Si6-C9-S10-C11 -91°", "energy_above_the_lowest_kj_per_mol": 14.69}